# Proton affinities, calculated (isolated molecules, 298.15 K, ±1.8 kJ/mol)

## CBCC(C)=O

ion formed: atom | proton affinity (kJ/mol)
- CBCC(C)=[OH+]: O | 845.3

## CBCC(N)=O

- CBCC(N)=[OH+]: O | 890.2

## CBCN

- CBC[NH3+]: N | 921.0

## CBCP(C)C

- CBC[PH+](C)C: P | 969.9

## CBO

- CB[OH2+]: O | 725.3